**Computed bond lengths and angles (gas phase, atoms numbered as in the SMILES, hydrogens last)**

**NC(=O)[C@]1(N)[C@H](NC(=O)N[C@]23CCCC[C@H]2CCN3)CC[C@H]2C[C@H]21**

bond: length (Å)
- N1-C2: 1.346
- C2=O3: 1.222
- C2-C4: 1.543
- C4-N5: 1.469
- C4-C6: 1.553
- C6-N7: 1.452
- N7-C8: 1.352
- C8=O9: 1.229
- C8-N10: 1.386
- N10-C11: 1.451
- C11-C12: 1.534
- C12-C13: 1.524
- C13-C14: 1.524
- C14-C15: 1.526
- C15-C16: 1.527
- C16-C17: 1.535
- C17-C18: 1.549
- C18-N19: 1.475
- C6-C20: 1.524
- C20-C21: 1.522
- C21-C22: 1.519
- C22-C23: 1.505
- C23-C24: 1.504
- C24-C4: 1.522
- C16-C11: 1.539
- C24-C22: 1.504
- N19-C11: 1.470

angle: value (degrees)
- N1-C2-O3: 123.4
- N1-C2-C4: 114.3
- O3-C2-C4: 122.3
- C2-C4-N5: 109.3
- C2-C4-C6: 108.3
- C2-C4-C24: 106.0
- N5-C4-C6: 111.7
- N5-C4-C24: 108.7
- C6-C4-C24: 112.7
- C4-C6-N7: 111.0
- C4-C6-C20: 113.6
- N7-C6-C20: 108.8
- C6-N7-C8: 123.1
- N7-C8-O9: 124.0

**NC(=O)C1(N)CCCC1**

bond: length (Å)
- N1-C2: 1.351
- C2=O3: 1.219
- C2-C4: 1.529
- C4-N5: 1.468
- C4-C6: 1.533
- C6-C7: 1.540
- C7-C8: 1.548
- C8-C9: 1.532
- C9-C4: 1.532

angle: value (degrees)
- N1-C2-O3: 123.5
- N1-C2-C4: 115.2
- O3-C2-C4: 121.3
- C2-C4-N5: 110.8
- C2-C4-C6: 110.0
- C2-C4-C9: 111.4
- N5-C4-C6: 109.2
- N5-C4-C9: 113.5
- C6-C4-C9: 101.5
- C4-C6-C7: 104.9
- C6-C7-C8: 105.7
- C7-C8-C9: 105.2
- C8-C9-C4: 104.0

**NC(=O)[C@]1(N)CCC[C@H]2CCSC[C@@]21CCc1csnn1**

bond: length (Å)
- N1-C2: 1.356
- C2=O3: 1.220
- C2-C4: 1.539
- C4-N5: 1.474
- C4-C6: 1.544
- C6-C7: 1.522
- C7-C8: 1.521
- C8-C9: 1.526
- C9-C10: 1.531
- C10-C11: 1.519
- C11-S12: 1.804
- S12-C13: 1.807
- C13-C14: 1.537
- C14-C15: 1.548
- C15-C16: 1.541
- C16-C17: 1.493
- C17:C18: 1.370
- C18:S19: 1.686
- S19:N20: 1.679
- N20:N21: 1.286
- C14-C4: 1.580
- N21:C17: 1.371
- C14-C9: 1.555

angle: value (degrees)
- N1-C2-O3: 121.9
- N1-C2-C4: 115.5
- O3-C2-C4: 122.6
- C2-C4-N5: 107.5
- C2-C4-C6: 108.8
- C2-C4-C14: 109.5
- N5-C4-C6: 109.6
- N5-C4-C14: 109.6
- C6-C4-C14: 111.8
- C4-C6-C7: 116.3
- C6-C7-C8: 110.5
- C7-C8-C9: 110.7
- C8-C9-C10: 110.4
- C8-C9-C14: 112.0

**NC(=O)[C@]1(N)CCC[C@@H]2CCSC[C@]21CCc1csnn1**

bond: length (Å)
- N1-C2: 1.356
- C2=O3: 1.222
- C2-C4: 1.549
- C4-N5: 1.468
- C4-C6: 1.533
- C6-C7: 1.526
- C7-C8: 1.525
- C8-C9: 1.529
- C9-C10: 1.529
- C10-C11: 1.521
- C11-S12: 1.804
- S12-C13: 1.808
- C13-C14: 1.548
- C14-C15: 1.546
- C15-C16: 1.541
- C16-C17: 1.494
- C17:C18: 1.370
- C18:S19: 1.686
- S19:N20: 1.674
- N20:N21: 1.288
- C14-C4: 1.584
- N21:C17: 1.370
- C14-C9: 1.550

angle: value (degrees)
- N1-C2-O3: 121.1
- N1-C2-C4: 119.0
- O3-C2-C4: 119.9
- C2-C4-N5: 107.7
- C2-C4-C6: 111.5
- C2-C4-C14: 110.4
- N5-C4-C6: 107.3
- N5-C4-C14: 108.4
- C6-C4-C14: 111.4
- C4-C6-C7: 112.0
- C6-C7-C8: 112.1
- C7-C8-C9: 112.1
- C8-C9-C10: 111.0
- C8-C9-C14: 114.5

**NC(=O)[C@]1(N)CCCCO1**

bond: length (Å)
- N1-C2: 1.348
- C2=O3: 1.219
- C2-C4: 1.536
- C4-N5: 1.451
- C4-C6: 1.530
- C6-C7: 1.523
- C7-C8: 1.524
- C8-C9: 1.515
- C9-O10: 1.430
- O10-C4: 1.415

angle: value (degrees)
- N1-C2-O3: 124.2
- N1-C2-C4: 116.0
- O3-C2-C4: 119.8
- C2-C4-N5: 111.4
- C2-C4-C6: 107.8
- C2-C4-O10: 107.2
- N5-C4-C6: 109.8
- N5-C4-O10: 109.3
- C6-C4-O10: 111.4
- C4-C6-C7: 111.1
- C6-C7-C8: 109.6
- C7-C8-C9: 109.7
- C8-C9-O10: 111.3
- C9-O10-C4: 114.0